**Heats of reaction (computed, gas phase, 298.15 K, ±0.6 kcal/mol)**

reaction: reaction enthalpy (kcal/mol); Gibbs energy of reaction (kcal/mol); log10 K
- NCCC(=O)OCC=O + [H][H] -> NCCC(=O)OCCO: -19.9; -11.8; 8.6
- NCCC(=O)OCC=O + CN -> CN=CCOC(=O)CCN + O: -4.5; -4.0; 2.9
- NCCC(=O)OCC=O + C -> CC(=O)OCC=O + CCN: 3.9; 0.7; -0.5
- NCCC(=O)OCC=O + O -> NCCC(=O)OCC(O)O: -10.8; 1.2; -0.9
- NCCC(=O)OCC=O + C#N -> N#CC(O)COC(=O)CCN: -13.7; -2.7; 2.0
- NCCC(=O)OCC=O + OO -> NCCC(=O)OCC(=O)O + O: -89.5; -87.4; 64.1
- NCCC(=O)OCC=O + ClCl -> NCCC(=O)OC(Cl)C=O + Cl: -26.1; -25.7; 18.9
- NCCC(=O)OCC=O + ClCl -> NC(Cl)CC(=O)OCC=O + Cl: -33.4; -33.2; 24.3